Computed conformers (isolated molecules, atoms numbered as in the SMILES, hydrogens last, ±0.4 kJ/mol)

CS/C=C/CCN

conformer: shape | energy above the lowest (kJ/mol)
- 1: C1-S2-C3-C4 146°; C3-C4-C5-C6 -107°; C4-C5-C6-N7 66°; C5-C6-N7-H17 -62° | 0.00
- 2: C1-S2-C3-C4 -145°; C3-C4-C5-C6 -117°; C4-C5-C6-N7 64°; C5-C6-N7-H17 -54° | 1.37
- 3: C1-S2-C3-C4 -143°; C3-C4-C5-C6 107°; C4-C5-C6-N7 61°; C5-C6-N7-H17 172° | 3.87
- 4: C1-S2-C3-C4 142°; C3-C4-C5-C6 -112°; C4-C5-C6-N7 -176°; C5-C6-N7-H17 177° | 4.08
- 5: C1-S2-C3-C4 178°; C3-C4-C5-C6 -117°; C4-C5-C6-N7 -178°; C5-C6-N7-H17 -178° | 6.12

CS/C=C\CCN

- 1: C1-S2-C3-C4 153°; C3-C4-C5-C6 98°; C4-C5-C6-N7 -64°; C5-C6-N7-H17 -60° | 0.00
- 2: C1-S2-C3-C4 158°; C3-C4-C5-C6 86°; C4-C5-C6-N7 60°; C5-C6-N7-H17 175° | 3.85
- 3: C1-S2-C3-C4 -157°; C3-C4-C5-C6 -90°; C4-C5-C6-N7 180°; C5-C6-N7-H17 -59° | 4.36
- 4: C1-S2-C3-C4 -178°; C3-C4-C5-C6 -110°; C4-C5-C6-N7 -177°; C5-C6-N7-H17 66° | 6.90

C=CC/C=C\[C@H]1C[C@@H]1C1CCC1

- 1: C1-C2-C3-C4 9°; C2-C3-C4-C5 -93°; C4-C5-C6-C7 150°; C7-C8-C9-C10 93° | 0.00
- 2: C1-C2-C3-C4 124°; C2-C3-C4-C5 -87°; C4-C5-C6-C7 151°; C7-C8-C9-C10 94° | 2.22
- 3: C1-C2-C3-C4 -10°; C2-C3-C4-C5 109°; C4-C5-C6-C7 -125°; C7-C8-C9-C10 -166° | 2.37
- 4: C1-C2-C3-C4 -116°; C2-C3-C4-C5 -119°; C4-C5-C6-C7 -149°; C7-C8-C9-C10 -163° | 6.08
- 5: C1-C2-C3-C4 -117°; C2-C3-C4-C5 -118°; C4-C5-C6-C7 67°; C7-C8-C9-C10 -161° | 7.79

C=CC[C@H](C=C)O/C=C/Br

- 1: C1-C2-C3-C4 -117°; C2-C3-C4-C5 -170°; C3-C4-C5-C6 -112°; C3-C4-O7-C8 -157°; C4-O7-C8-C9 -9° | 0.00
- 2: C1-C2-C3-C4 -110°; C2-C3-C4-C5 -59°; C3-C4-C5-C6 -109°; C3-C4-O7-C8 -158°; C4-O7-C8-C9 -8° | 0.49
- 3: C1-C2-C3-C4 119°; C2-C3-C4-C5 -178°; C3-C4-C5-C6 120°; C3-C4-O7-C8 -169°; C4-O7-C8-C9 175° | 0.57
- 4: C1-C2-C3-C4 -125°; C2-C3-C4-C5 62°; C3-C4-C5-C6 -116°; C3-C4-O7-C8 -156°; C4-O7-C8-C9 -9° | 1.09
- 5: C1-C2-C3-C4 121°; C2-C3-C4-C5 63°; C3-C4-C5-C6 -123°; C3-C4-O7-C8 -77°; C4-O7-C8-C9 -2° | 3.42

C=CC[C@H](C=C)O/C=C\Br

- 1: C1-C2-C3-C4 119°; C2-C3-C4-C5 -178°; C3-C4-C5-C6 120°; C3-C4-O7-C8 -168°; C4-O7-C8-C9 179° | 0.00
- 2: C1-C2-C3-C4 116°; C2-C3-C4-C5 -65°; C3-C4-C5-C6 -112°; C3-C4-O7-C8 -162°; C4-O7-C8-C9 -167° | 2.33
- 3: C1-C2-C3-C4 -124°; C2-C3-C4-C5 63°; C3-C4-C5-C6 -113°; C3-C4-O7-C8 -161°; C4-O7-C8-C9 -172° | 2.73
- 4: C1-C2-C3-C4 -114°; C2-C3-C4-C5 -174°; C3-C4-C5-C6 120°; C3-C4-O7-C8 -167°; C4-O7-C8-C9 -172° | 3.52

CS[C@]1([N+](=O)[O-])C[C@@H](N)COC[C@@H]1C=O

- 1: C1-S2-C3-N4 77°; S2-C3-N4-O5 -64°; C7-C8-N9-H22 -175°; C12-C13-C14-O15 5° | 0.00
- 2: C1-S2-C3-N4 -64°; S2-C3-N4-O5 -83°; C7-C8-N9-H22 -44°; C12-C13-C14-O15 12° | 3.76
- 3: C1-S2-C3-N4 75°; S2-C3-N4-O5 -86°; C7-C8-N9-H22 -62°; C12-C13-C14-O15 64° | 4.42
- 4: C1-S2-C3-N4 74°; S2-C3-N4-O5 -94°; C7-C8-N9-H22 73°; C12-C13-C14-O15 5° | 7.90
- 5: C1-S2-C3-N4 -66°; S2-C3-N4-O5 85°; C7-C8-N9-H22 54°; C12-C13-C14-O15 90° | 10.90